Distorted molecules: calculated positions (Å), displacements from the relaxed shape (Å), forces (eV/Å, ±0.009) and work on the way back, half of force times distance (eV); atoms in the order of the SMILES, hydrogens last

CC(=O)O/C=C\[C@H]1C[C@@H]1CC#N

atom x y z dx dy dz Fx Fy Fz work
C1 -2.050 0.154 3.396 -0.026 0.000 -0.008 1.735 1.783 -0.401 0.021
C2 -0.861 -0.711 3.057 0.035 0.060 -0.013 -1.320 -0.671 0.660 0.048
O3 -0.521 -1.585 3.806 -0.057 0.059 0.036 0.877 -0.205 -0.375 0.038
O4 -0.362 -0.468 1.824 0.055 0.025 -0.002 -0.968 0.848 -0.155 0.016
C5 0.590 -1.279 1.298 -0.016 0.015 -0.057 0.091 -2.413 5.135 0.165
C6 1.168 -1.044 0.192 0.016 -0.009 0.023 0.029 1.583 -3.982 0.053
C7 0.703 0.003 -0.735 -0.065 -0.069 -0.017 2.027 1.270 -1.819 0.094
C8 1.820 0.763 -1.558 -0.010 0.002 -0.011 -0.398 -2.033 -0.161 -0.001
C9 0.800 -0.124 -2.291 -0.030 0.007 -0.081 1.200 -0.578 2.841 0.135
C10 -0.299 0.424 -3.134 -0.051 -0.004 -0.020 0.879 -2.446 -1.076 0.007
C11 -0.698 1.654 -2.663 0.037 -0.078 0.003 -4.896 12.912 3.625 0.589
N12 -1.122 2.844 -2.309 -0.021 0.082 -0.020 3.535 -9.719 -2.762 0.408
H13 -2.881 -0.081 2.766 -0.005 0.003 -0.004 -0.477 -0.170 -0.293 -0.002
H14 -1.732 1.214 3.185 0.006 0.032 -0.017 -0.616 -0.881 0.216 0.018
H15 -2.264 0.045 4.450 0.033 0.018 0.004 -0.145 -0.107 -0.022 0.003
H16 0.933 -2.069 2.014 0.035 0.032 0.008 -0.415 0.756 -0.820 -0.002
H17 1.968 -1.635 -0.146 0.020 0.060 0.008 0.815 -0.876 -0.167 0.019
H18 -0.046 0.674 -0.399 -0.019 -0.034 -0.041 -0.659 0.305 0.367 0.006
H19 1.778 1.799 -1.739 0.052 -0.029 -0.058 -0.547 1.087 0.126 0.034
H20 2.878 0.448 -1.472 0.033 0.047 -0.017 -0.928 -0.274 -0.050 0.021
H21 1.139 -1.108 -2.551 -0.052 -0.011 -0.016 0.185 -0.199 -0.453 0.000
H22 0.119 0.564 -4.133 -0.011 0.022 -0.002 -0.393 -0.143 -0.221 -0.001
H23 -1.166 -0.260 -3.145 -0.068 -0.007 0.012 0.389 0.170 -0.214 0.015

Sum of the work: 1.685 eV. Energy above the relaxed shape: 1.832 eV

CC#CC[C@H](Br)c1ccncc1

atom x y z dx dy dz Fx Fy Fz work
C1 3.466 0.608 0.797 0.000 0.000 0.000 0.029 -0.012 -0.005 0.000
C2 2.256 1.024 0.097 0.000 0.000 0.000 -0.036 0.002 -0.015 0.000
C3 1.250 1.376 -0.470 0.000 0.000 0.000 0.019 -0.003 0.008 0.000
C4 0.009 1.734 -1.155 0.000 0.000 0.000 0.013 0.003 0.021 0.000
C5 -0.741 0.472 -1.583 0.000 0.000 0.000 -0.147 0.140 0.091 0.000
Br6 -2.324 1.014 -2.604 0.000 0.000 0.000 0.006 -0.005 0.019 0.000
C7 -1.142 -0.401 -0.434 0.000 0.000 0.000 1.537 -1.551 -1.245 0.000
C8 -0.623 -1.684 -0.315 0.000 0.000 0.000 0.271 -0.238 -0.282 0.000
C9 -0.973 -2.454 0.790 0.000 0.000 0.000 -0.012 0.006 0.036 0.000
N10 -1.785 -2.033 1.760 0.000 0.000 0.000 -0.008 -0.452 0.322 0.000
C11 -2.281 -0.796 1.634 0.000 0.000 0.000 0.074 -1.960 1.353 0.000
C12 -1.950 -0.051 0.576 0.045 -0.098 0.005 -2.815 6.284 -0.317 0.372
H13 3.321 -0.366 1.262 0.000 0.000 0.000 0.000 0.007 -0.002 0.000
H14 4.308 0.538 0.111 0.000 0.000 0.000 -0.014 0.001 0.006 0.000
H15 3.721 1.322 1.578 0.000 0.000 0.000 0.001 0.004 0.008 0.000
H16 0.220 2.339 -2.036 0.000 0.000 0.000 -0.007 -0.008 0.002 0.000
H17 -0.627 2.327 -0.497 0.000 0.000 0.000 -0.008 -0.006 -0.007 0.000
H18 -0.142 -0.093 -2.291 0.000 0.000 0.000 -0.018 -0.027 0.048 0.000
H19 0.045 -2.082 -1.065 0.000 0.000 0.000 0.035 -0.063 0.001 0.000
H20 -0.579 -3.456 0.901 0.000 0.000 0.000 0.003 -0.002 -0.008 0.000
H21 -2.940 -0.468 2.426 0.000 0.000 0.000 0.023 0.133 -0.144 0.000
H22 -2.445 1.029 0.522 0.000 0.000 0.000 1.053 -2.254 0.112 0.000

Sum of the work: 0.372 eV. Energy above the relaxed shape: 0.389 eV

CO/C(C[Si](C)(C)C)=N/CC(=O)O

atom x y z dx dy dz Fx Fy Fz work
C1 0.275 1.464 -2.855 0.007 -0.002 0.013 0.597 0.029 -0.561 0.002
O2 -0.201 1.539 -1.544 0.037 0.001 -0.007 -0.695 -0.681 0.988 0.017
C3 -0.628 0.369 -0.995 0.009 -0.008 -0.006 0.019 -0.093 0.196 0.000
C4 -1.081 0.561 0.412 0.014 -0.009 -0.001 0.870 -1.061 -0.325 -0.011
Si5 0.332 0.660 1.657 -0.003 -0.001 -0.003 0.218 0.260 -0.729 -0.001
C6 1.358 -0.859 1.533 -0.005 0.033 -0.016 -0.069 -1.047 0.472 0.021
C7 -0.386 0.825 3.324 0.048 0.009 -0.028 -1.917 -0.528 0.930 0.061
C8 1.367 2.144 1.259 -0.020 -0.006 -0.016 1.066 -0.252 0.656 0.015
N9 -0.567 -0.722 -1.648 -0.010 -0.017 0.004 0.155 0.640 -0.630 0.007
C10 -1.011 -1.966 -1.087 -0.010 -0.021 -0.040 1.141 0.025 1.626 0.038
C11 -0.806 -3.126 -2.020 0.029 -0.027 0.008 -1.118 -0.557 -1.341 0.014
O12 -1.187 -4.257 -1.792 -0.054 -0.030 -0.042 0.895 1.301 -0.165 0.040
O13 -0.315 -2.722 -3.223 0.016 0.026 -0.009 -0.498 -4.061 0.407 0.059
H14 0.543 2.473 -3.112 0.001 -0.009 0.016 0.210 0.298 -0.118 0.002
H15 -0.465 1.114 -3.554 0.030 0.023 -0.007 -0.430 -0.233 -0.127 0.009
H16 1.139 0.809 -2.913 0.002 -0.004 -0.001 0.115 -0.027 -0.044 0.000
H17 -1.745 -0.230 0.718 0.022 0.005 0.011 -0.261 -0.399 0.020 0.004
H18 -1.605 1.460 0.483 0.035 -0.053 0.005 -0.904 1.593 0.078 0.058
H19 1.745 -1.047 0.542 0.020 0.012 0.008 0.095 0.060 -0.366 0.000
H20 2.213 -0.781 2.200 -0.021 0.032 0.000 0.177 0.050 0.091 0.001
H21 0.821 -1.778 1.845 0.020 -0.003 -0.015 0.142 0.498 -0.135 -0.002
H22 -1.048 -0.069 3.553 0.007 -0.019 -0.033 0.709 0.909 -0.266 0.002
H23 -1.057 1.712 3.411 0.001 0.005 -0.012 0.571 -0.519 -0.037 0.001
H24 0.349 0.859 4.120 0.012 -0.029 0.000 0.186 0.130 0.065 0.001
H25 1.869 2.049 0.291 0.014 -0.009 -0.004 -0.094 0.079 0.150 0.001
H26 0.790 3.054 1.276 -0.002 -0.009 0.001 -0.192 0.352 -0.070 0.001
H27 2.154 2.227 2.056 -0.022 -0.035 0.035 -0.564 0.014 -0.709 0.006
H28 -2.030 -1.944 -0.754 0.027 -0.026 0.013 -0.707 -0.084 -0.041 0.009
H29 -0.418 -2.202 -0.183 0.013 0.005 -0.029 -0.230 -0.010 -0.239 -0.002
H30 -0.200 -1.817 -3.147 -0.012 -0.033 0.007 0.513 3.311 0.225 0.057

Sum of the work: 0.411 eV. Energy above the relaxed shape: 0.403 eV

N#CC/C(O)=C\C(=O)CCl

atom x y z dx dy dz Fx Fy Fz work
N1 -0.810 -1.416 3.759 -0.031 0.053 -0.083 0.509 -19.647 37.003 2.064
C2 -0.818 -0.962 2.906 0.059 -0.020 0.089 -0.728 20.611 -38.864 1.957
C3 -0.834 -0.299 1.528 0.035 0.019 0.032 -1.405 -4.126 -0.703 0.075
C4 0.434 -0.616 0.709 -0.005 -0.048 -0.067 -1.699 -0.471 5.783 0.178
O5 1.347 -1.301 1.418 -0.032 -0.009 0.017 0.432 -0.919 0.468 -0.001
C6 0.695 -0.073 -0.415 -0.014 0.030 0.044 2.632 1.079 -5.296 0.119
C7 -0.251 0.739 -1.232 -0.024 0.031 -0.012 2.156 -2.332 1.551 0.071
O8 -1.353 0.993 -0.829 -0.023 -0.058 -0.009 -1.193 0.914 -0.411 0.011
C9 0.324 1.147 -2.548 0.099 -0.071 0.031 -3.982 2.751 -1.770 0.322
Cl10 1.125 -0.012 -3.541 0.072 0.007 0.012 0.290 -0.738 -0.189 -0.007
H11 -1.747 -0.698 0.917 -0.048 -0.001 0.016 1.533 0.323 1.293 0.027
H12 -1.088 0.693 1.571 -0.046 -0.060 -0.018 -0.024 2.458 0.382 0.077
H13 1.011 -1.639 2.288 -0.068 -0.065 0.015 0.292 0.548 -1.336 0.038
H14 1.699 -0.317 -0.918 0.035 0.033 -0.023 -1.621 0.398 0.987 0.033
H15 0.977 1.999 -2.407 0.055 -0.044 0.035 0.201 0.123 0.103 -0.005
H16 -0.674 1.572 -3.114 -0.027 0.013 0.012 2.608 -0.973 0.998 0.036

Sum of the work: 4.995 eV. Energy above the relaxed shape: 4.362 eV

[SiH3][C@H]1CC[C@@H]1Br

atom x y z dx dy dz Fx Fy Fz work
Si1 -1.588 1.025 0.929 -0.008 0.005 -0.013 0.227 -0.510 0.051 0.003
C2 -0.439 -0.301 0.269 -0.016 -0.021 0.003 0.963 -0.625 0.009 0.001
C3 -0.096 -0.346 -1.269 0.022 -0.016 -0.006 -0.857 0.208 -0.078 0.011
C4 1.351 -0.689 -0.901 0.007 0.016 0.020 -0.026 -2.107 -0.292 0.020
C5 1.144 -0.136 0.483 0.048 -0.034 0.020 -1.572 1.671 -0.114 0.067
Br6 1.928 -0.929 2.027 0.018 0.032 0.030 0.190 -0.209 0.132 0.000
H7 -1.127 2.335 0.441 -0.012 -0.006 -0.026 0.076 0.098 0.041 0.001
H8 -1.578 0.951 2.401 0.009 -0.063 -0.017 -0.035 0.176 0.045 0.006
H9 -2.953 0.800 0.439 0.000 0.008 -0.009 -0.167 -0.010 -0.049 0.000
H10 -0.690 -1.337 0.610 0.015 -0.058 0.004 0.006 0.809 -0.212 0.024
H11 -0.175 0.652 -1.729 0.009 -0.004 -0.007 -0.009 -0.325 0.175 0.000
H12 -0.701 -1.064 -1.877 -0.011 -0.025 -0.024 0.704 0.525 0.473 0.016
H13 1.432 -1.810 -0.860 -0.027 -0.025 -0.009 0.158 1.016 -0.006 0.015
H14 2.152 -0.283 -1.487 0.002 0.000 0.029 0.420 0.149 -0.297 0.004
H15 1.395 0.953 0.507 0.001 0.011 -0.015 -0.079 -0.864 0.119 0.006

Sum of the work: 0.173 eV. Energy above the relaxed shape: 0.175 eV